## Isomers (calculated, isolated molecules, 298.15 K)

### C3H8O4S2 (±0.018 eV)

isomer	ΔH relative to the lowest isomer listed (eV)
O=S(=O)(O)OCCCS	0.000
COS(=O)(=O)OCSC	0.578

### C4H6O6 (±0.02 eV)

isomer	ΔH relative to the lowest isomer listed (eV)
O=C(O)COC(=O)OCO	0.000
O=C(O)COC(=O)C(O)O	0.198
O=C(O)[C@H](O)C(=O)OCO	0.227

### C6H7NO2S (±0.009 eV)

isomer	ΔH relative to the lowest isomer listed (eV)
C[S@](=O)CC(=O)/C=C/C#N	0.000
C[S@](=O)CC(=O)/C=C\C#N	0.102